Distorted molecules: calculated positions (pm) and forces (nN, ±0.014); atoms in the order of the SMILES, hydrogens last

NC/C(=N/O)c1ccc(N)cc1

Energy above the relaxed shape: 89 zJ

23
positions, forces
N 126.1 -285.8 7.4 0.387 -0.466 -0.191
C -17.3 -274.3 32.1 0.777 -0.618 -1.817
C -54.2 -142.9 84.9 -5.377 -1.860 11.373
N -116.7 -157.9 210.5 3.049 0.632 -5.979
O -155.9 -35.5 267.6 0.277 -0.097 -0.481
C -29.9 -17.7 26.1 0.924 1.822 -2.543
C 22.4 93.8 92.2 -0.018 0.116 0.279
C 55.4 208.9 22.8 -0.115 -0.050 -0.006
C 35.7 217.3 -115.4 0.008 0.036 -0.030
N 73.6 331.3 -185.7 -0.008 -0.007 0.078
C -16.7 106.4 -182.1 -0.086 -0.078 -0.054
C -47.6 -9.3 -112.3 0.183 0.670 -0.498
H 157.4 -209.4 -51.2 0.014 -0.022 -0.004
H 176.4 -277.5 94.8 -0.044 0.041 0.012
H -48.9 -355.5 97.2 -0.139 0.455 0.191
H -69.1 -287.2 -62.9 0.089 -0.437 -0.265
H -201.2 -65.0 346.9 -0.005 -0.071 -0.001
H 37.4 90.1 199.0 0.049 -0.037 -0.031
H 96.9 293.6 75.8 0.005 0.004 0.020
H 25.1 345.3 -272.6 -0.006 -0.012 -0.025
H 76.5 415.5 -130.6 0.005 -0.019 -0.017
H -32.0 110.7 -289.1 -0.008 0.024 -0.021
H -87.6 -93.7 -166.7 0.038 -0.023 0.009

Nc1ccc([C@@H]2CC[C@@H](O)CC2)cc1

Energy above the relaxed shape: 1054 zJ

31
positions, forces
N -134.3 73.7 -502.1 1.230 -3.939 2.179
C -103.4 35.9 -362.8 -2.820 4.356 -6.139
C -114.4 -95.2 -321.8 3.117 3.673 5.961
C -70.4 -109.7 -178.3 -7.286 -15.341 -15.946
C -37.1 -16.5 -104.7 5.621 6.539 12.746
C -1.4 -60.1 39.3 4.461 17.144 0.244
C -86.6 15.1 138.4 -4.272 2.465 5.735
C -66.0 -17.9 297.3 10.489 -1.853 -9.194
C 103.9 15.2 316.3 -3.593 -2.989 -3.948
O 125.9 -25.7 441.1 1.696 -2.319 6.524
C 197.5 -56.0 210.6 -8.926 -4.326 5.029
C 151.8 -29.3 75.3 -5.787 10.855 3.515
C -23.5 110.8 -146.9 -3.257 7.991 -7.411
C -75.6 151.2 -287.3 1.038 -19.070 12.782
H -195.8 4.9 -544.8 0.079 1.199 -0.204
H -158.9 169.2 -511.7 -0.875 0.712 -0.322
H -138.6 -170.9 -391.8 -0.239 -1.241 -0.150
H -76.8 -219.3 -155.3 0.444 2.043 1.122
H -13.3 -150.9 50.3 -2.121 -14.459 1.318
H -199.9 3.8 125.8 2.368 0.030 -0.777
H -71.5 128.2 150.3 0.124 -2.184 -2.096
H -78.1 -120.4 318.1 -0.523 -1.671 0.991
H -108.5 49.6 355.5 -3.748 4.251 4.178
H 118.3 117.9 310.0 -0.074 3.593 -0.811
H 215.5 -17.7 479.5 -1.073 0.317 -1.521
H 170.4 -163.9 234.4 1.098 1.133 -0.339
H 293.2 -42.5 244.1 4.377 1.067 -0.012
H 204.9 -79.2 15.2 6.772 -5.559 -8.196
H 177.8 89.2 65.4 -1.494 -4.019 -0.976
H 7.3 202.8 -94.2 0.053 -1.888 0.674
H -48.1 236.2 -309.1 3.126 13.494 -4.956

C#CC[C@H](O)/C=C/C(=O)OC

Energy above the relaxed shape: 1541 zJ

21
positions, forces
C 25.9 410.7 284.5 17.315 -34.867 -24.413
C 81.4 296.3 219.1 -10.335 22.116 13.835
C 87.0 189.0 141.3 7.958 -3.596 -6.789
C -21.3 167.0 23.0 0.098 7.336 12.317
O -136.5 152.9 89.9 -4.801 -4.287 -2.265
C 22.8 61.6 -37.1 5.170 -22.593 -13.735
C -44.2 -73.6 -58.4 -3.908 9.929 4.792
C -2.9 -180.4 -139.6 12.464 0.238 -7.215
O 121.2 -174.1 -213.9 -10.895 -1.234 6.270
O -86.8 -280.3 -140.1 0.638 -4.602 -2.932
C -50.4 -406.8 -224.7 7.761 1.191 3.718
H -7.4 471.6 332.2 -10.287 20.365 16.003
H 100.8 102.1 206.2 0.000 -0.695 -1.103
H 197.4 222.4 86.8 -3.878 -2.980 1.406
H -13.3 253.1 -28.1 0.186 5.114 -3.654
H -151.1 213.6 157.0 0.032 3.187 2.615
H 126.4 49.9 -102.1 -4.044 1.656 3.141
H -158.6 -82.8 -19.9 4.806 0.311 -1.074
H 65.8 -463.0 -176.1 -6.164 3.047 -1.928
H -22.1 -385.4 -327.1 -0.390 1.085 0.184
H -129.9 -475.0 -218.4 -1.721 -0.720 0.823

COCCOC(=O)COC(C)=O

Energy above the relaxed shape: 155 zJ

24
positions, forces
C -172.7 70.5 203.4 -1.627 1.767 -4.820
O -91.4 176.4 251.0 -0.683 -0.628 -0.495
C 37.4 179.9 194.3 0.201 -0.019 -0.050
C 43.1 247.6 59.1 -0.061 0.000 -0.017
O -21.4 169.4 -43.3 0.139 0.033 -0.114
C 50.4 67.6 -91.8 -0.060 0.055 0.002
O 163.2 41.0 -60.6 0.048 -0.021 0.021
C -31.3 -8.1 -194.5 0.024 0.032 0.003
O 27.3 -133.6 -223.0 0.008 -0.003 -0.007
C 22.7 -220.5 -119.5 -0.004 0.004 -0.044
C 96.0 -346.7 -151.9 -0.017 -0.054 -0.012
O -33.5 -195.5 -16.1 -0.011 0.004 0.058
H -255.2 60.6 273.4 -0.217 0.200 -0.415
H -116.8 -23.3 199.6 -0.071 0.112 -0.541
H -223.9 97.7 74.0 2.364 -1.480 6.379
H 79.6 79.3 187.2 -0.013 -0.005 0.001
H 99.3 238.3 262.6 -0.022 -0.013 -0.004
H -11.9 341.3 61.3 -0.008 -0.009 -0.005
H 146.8 265.0 30.6 -0.002 0.004 0.023
H -31.8 47.4 -287.9 0.002 -0.003 -0.003
H -133.1 -19.2 -157.8 -0.026 -0.002 0.025
H 202.7 -325.3 -153.4 0.020 0.014 0.001
H 67.7 -382.6 -250.5 0.006 0.008 0.023
H 74.7 -421.2 -76.1 0.005 0.007 -0.013